Proton affinities (calculated, gas phase, 298.15 K, ±0.5 kcal/mol)

CC(=O)Oc1cc(S)nc(C(C)(C)C)c1

ion formed: atom, proton affinity (kcal/mol)
CC(=O)Oc1cc(S)[nH+]c(C(C)(C)C)c1: N, 227.7
CC(=[OH+])Oc1cc(S)nc(C(C)(C)C)c1: O, 196.7
CC(=O)Oc1cc([SH2+])nc(C(C)(C)C)c1: S, 191.6

CS(=O)(=O)CC=NO

CS(=O)(=O)CC=[NH+]O: N, 203.0
CS(=O)(=[OH+])CC=NO: O, 196.7

CC(C)(C)CCC=O

CC(C)(C)CCC=[OH+]: O, 190.8

CC#CCC(=N)OCC(F)(F)F

CC#CCC(=[NH2+])OCC(F)(F)F: N, 217.5
CC#CCC(=N)[OH+]CC(F)(F)F: O, 174.3

O=Cc1ccccc1Cl

[OH+]=Cc1ccccc1Cl: O, 199.9

CC(C)CNC(=O)c1cccc(Br)c1

CC(C)CNC(=[OH+])c1cccc(Br)c1: O, 216.8

COc1cnc(OC(C)=O)cn1

COc1c[nH+]c(OC(C)=O)cn1: N, 217.2
COc1cnc(OC(C)=O)c[nH+]1: N, 212.8
COc1cnc(OC(C)=[OH+])cn1: O, 209.4
C[OH+]c1cnc(OC(C)=O)cn1: O, 180.1

CN(C)N1CCCO1

C[NH+](C)N1CCCO1: N, 224.2
CN(C)[NH+]1CCCO1: N, 222.8

CC(=O)OCc1cccc(C#N)c1

CC(=O)OCc1cccc(C#[NH+])c1: N, 196.5
CC(=[OH+])OCc1cccc(C#N)c1: O, 194.9
CC(=O)[OH+]Cc1cccc(C#N)c1: O, 177.1

C#CCN(C(=O)O)c1ccc(C(F)(F)F)cc1

C#CCN(C(O)=[OH+])c1ccc(C(F)(F)F)cc1: O, 204.4